# Isomers of C13H16O, calculated (isolated molecules, 298.15 K, from a machine-learned potential, ±0.2 kcal/mol)

isomer: ΔH relative to the lowest isomer listed (kcal/mol)
C(=C/Oc1ccccc1)/CC1CCC1: 0.0
C(=C\Oc1ccccc1)/CC1CCC1: 0.4